Computed geometry (isolated molecules, Å, at the energy minimum)

26
C8H12O5S
H 0.5257 0.1034 2.3496
H 2.6499 1.0396 1.6726
H -3.4869 0.3737 -1.0420
H 0.0793 -1.6233 1.8473
C 2.9772 0.1148 1.1837
H -0.0327 1.4138 -0.2505
C 0.6943 -0.2717 0.2028
S -0.0856 -1.2113 -1.0950
O 4.1440 -0.0462 0.8854
O 0.8584 1.0869 -0.0357
C -2.4052 0.3562 -1.2184
H 4.0178 -1.6499 0.1868
C 2.3019 -2.3168 0.6153
O -1.8125 1.4603 -0.5561
H -1.9441 -0.9893 0.4008
C 0.5787 -0.6931 1.6207
O 1.5536 -3.2353 0.8064
H -3.3939 2.7573 -0.8747
H -1.8188 3.4845 -0.4892
C -2.3166 2.6925 -1.0400
H -2.1097 2.8034 -2.1067
C -1.8246 -0.9315 -0.6812
C 1.9132 -0.8867 0.9152
H -2.3637 -1.7698 -1.1220
O 3.5273 -2.4930 0.1207
H -2.2268 0.4314 -2.2956
SMILES: COCCS[C@@]1(O)C[C@@]1(C=O)C(=O)O

26
C8H9N7O2
H -1.8231 3.5100 1.9654
N 1.3270 -2.4640 -1.8702
C -0.9889 -0.7538 -0.6770
C 2.1211 -3.5259 -1.5252
C -1.4849 0.6045 1.0379
C -0.1782 0.2697 -1.1881
N -1.6589 -0.5916 0.4436
C -2.2745 1.7831 3.1458
H 4.2787 -1.3861 -1.5323
N 3.4243 -1.9081 -1.5883
O 1.9851 -0.2002 -2.1927
H -1.7564 3.7213 3.7406
N -0.7385 1.6118 0.5854
H 0.1780 -0.6039 -3.1166
N -2.1754 0.7439 2.2172
N 3.3916 -3.2493 -1.3440
H -2.7145 -0.0694 2.4750
N -0.0824 1.4312 -0.5551
H 0.6638 1.1087 -2.9438
H -0.4606 2.8757 2.8447
H -1.0744 -1.7017 -1.1902
C 0.6114 0.1424 -2.4538
H 1.7389 -4.5239 -1.4070
C -1.5299 3.0609 2.9108
C 2.1943 -1.4787 -1.8986
O -2.9736 1.5936 4.1163
SMILES: CC(=O)Nc1ncc(COc2ncn[nH]2)nn1

30
C9H14F3NO2S
S -2.3206 2.3926 0.9086
H -1.5580 -2.5149 -3.1975
F 2.8146 -1.6891 -0.1235
C -1.5298 -0.0388 -0.1421
H -0.0629 1.4727 -0.3436
H -2.6296 1.4095 -1.2824
F 3.8797 -0.0280 -0.9867
C -0.6058 -1.8047 -1.4099
N 1.2150 0.9892 2.1167
H 0.2591 2.5667 3.1281
C -0.9101 1.5069 1.5967
H -1.8267 -0.8215 0.5686
C 3.0515 -0.3732 -0.0180
C -2.6479 1.0165 -0.2686
H 0.0087 -3.2635 -2.8538
H 0.9622 -0.8844 1.2008
F 3.6877 -0.2058 1.1549
H 0.6679 2.9733 1.4418
H -1.2591 0.8121 2.3634
H -0.0656 -1.6101 -3.4744
C -0.3495 0.7380 0.4156
O 1.9438 0.3622 -0.1161
O -1.3549 -0.5988 -1.4195
H 0.4043 -1.6197 -1.0371
C 0.3466 2.1744 2.1181
H 2.1874 1.1308 2.3371
C -0.5533 -2.3314 -2.8221
C 0.9602 0.1776 0.9578
H -3.6259 0.5863 -0.0730
H -1.0892 -2.5249 -0.7397
SMILES: CCO[C@@H]1CS[C@@H]2CN[C@H](OC(F)(F)F)[C@@H]12

18
C5H7NO4S
H -1.1030 1.9513 -2.3318
H -0.9418 -0.4990 2.9228
H -0.0361 1.3327 0.3547
H 1.8173 -0.6799 0.0678
S -0.0308 -0.0438 -1.6088
H 0.2900 1.4940 -3.3441
O 1.4200 -0.3885 -1.4572
C -0.7310 -1.9865 0.4932
N -0.9405 -3.0099 -0.0028
C -0.5929 0.4512 0.0359
C 0.9308 -0.6970 1.7870
O -1.4177 -0.3835 2.0823
H 0.5746 2.2540 -1.7537
O 2.0044 -0.7502 1.0439
H -1.6516 0.6958 -0.0527
C -0.0746 1.5947 -2.3252
C -0.4697 -0.6575 1.0970
O 0.9525 -0.6779 2.9915
SMILES: C[S@@](=O)C[C@@](O)(C#N)C(=O)O

47
C14H25N3O4S
H 3.8632 -1.0156 0.7459
S -0.4917 -2.1436 0.2525
N 2.9905 0.8671 0.4742
O 0.5644 -2.5805 -0.6235
O -1.8982 -0.0259 0.8002
C -1.9735 -2.7706 -0.3955
H 2.0207 -0.7253 -0.3685
C -1.9407 0.0469 2.2326
H 0.7897 -0.1346 1.7196
N -3.3807 -3.7623 -1.7151
H -3.8221 -4.2576 -2.4677
C -0.6873 -0.3195 0.1433
H -1.3622 -3.5841 -2.3849
H 0.2626 1.3728 0.9624
H 2.1678 3.0536 -2.8757
H 3.0590 -0.3964 2.2019
O 1.0757 2.2987 -1.2884
C 1.1568 3.0797 -2.4587
H -1.0070 -0.2914 2.6701
O -0.4360 -2.4689 1.6502
H -1.6894 -0.4725 -1.7518
H 3.7878 2.5112 1.4597
H -1.4918 2.1514 2.3733
H 2.2706 2.8287 0.6081
H -3.2073 1.7811 2.1796
H -1.2902 1.1470 -1.2140
H -3.5845 -2.4567 1.1334
H -2.7144 -0.6492 2.5583
H 2.3781 0.9252 -2.0974
H 0.7175 -0.8692 -2.3376
H 4.5952 0.2999 1.6706
C 0.5461 0.3374 0.7680
H 0.9118 4.1008 -2.1791
C 1.4666 0.9461 -1.4906
H 0.1121 0.5732 -3.1340
C -2.0939 -3.3883 -1.6219
H 2.2625 1.9622 2.1609
H -2.4142 1.5029 3.7356
C 3.6514 -0.1143 1.3181
H 0.4519 2.7478 -3.2255
N -4.1167 -3.4339 -0.6314
C -2.2827 1.4580 2.6544
C 0.3558 0.1435 -2.1617
C 2.8062 2.1065 1.2150
C -0.9019 0.1314 -1.2996
C 1.7848 0.3151 -0.1425
C -3.2625 -2.8277 0.1772
SMILES: CCO[C@@]1(S(=O)(=O)c2cn[nH]c2)CC[C@@H](OC)[C@@H](N(C)C)C1

47
C14H25N3O4S
H 2.0204 -2.0981 -0.5551
O -1.8415 2.4782 -1.0708
H 0.8589 1.7718 5.7705
O 0.2909 -2.3211 1.9273
C -0.8536 1.5645 -1.5204
H -2.9763 2.3706 -2.8019
H -0.4804 1.6102 1.0887
C 1.9328 -0.3354 3.8317
O -1.5063 -0.6026 1.9614
H 4.0547 -0.7852 -1.1147
H 2.7141 -0.9912 3.4907
H -0.2674 -1.7515 -0.6182
H -3.4689 -1.2643 -1.0178
H 0.7529 -0.6677 -1.5524
H -3.6903 3.2015 -1.3967
H 4.5857 -0.8721 0.5664
H -0.5270 -0.1126 -3.7346
C -2.8202 -1.6048 -1.8235
N -1.9913 -0.5048 -2.2838
N 2.1216 0.4487 4.8810
H 0.4680 3.0613 -0.7777
H -0.5551 -1.8023 -3.1965
H -3.6019 1.4259 -1.4448
H -1.8347 -1.1766 -4.2440
C 0.6633 -0.1301 0.4958
C -0.0008 -0.7036 -0.7627
C 4.0254 -1.3899 -0.2100
N 0.9564 1.1179 5.0160
H -0.7443 1.6741 -2.6063
H 2.5540 -2.2648 1.1102
H -3.4426 -1.9512 -2.6479
C 0.4625 1.3831 0.5893
H -0.9480 1.2148 4.0574
H 1.3030 1.6326 -1.3758
O 2.0550 -0.3346 0.5521
C -1.2337 0.1079 -1.1914
C 0.6374 -0.1643 3.2971
C 0.0384 0.7886 4.0928
H -2.2412 -2.4644 -1.4554
C -1.1793 -0.9227 -3.4119
C -3.0924 2.3515 -1.7150
H -1.9109 0.1554 -0.3367
H 1.2767 1.7891 1.1868
H 4.5123 -2.3434 -0.4102
C 2.6011 -1.6202 0.2335
C 0.4320 1.9740 -0.8136
S -0.1089 -0.9419 1.9412
SMILES: CCO[C@@]1(S(=O)(=O)c2cn[nH]c2)CC[C@H](OC)[C@@H](N(C)C)C1